## Calculated enthalpies of isomers (gas phase, 298.15 K)

### C14H13NO3 (±0.012 eV)

| isomer | relative enthalpy (eV) |
| --- | --- |
| O=[N+]([O-])c1ccc(/C=C/C=C/C=C\[C@H]2CO2)cc1 | 0.069 |
| O=[N+]([O-])c1ccc(/C=C/C=C\C=C\[C@H]2CO2)cc1 | 0.068 |
| O=[N+]([O-])c1ccc(\C=C/C=C/C=C/[C@H]2CO2)cc1 | 0.106 |
| O=[N+]([O-])c1ccc(/C=C/C=C/C=C/[C@H]2CO2)cc1 | 0.000 |

### C8H13BrO2 (±0.009 eV)

| isomer | relative enthalpy (eV) |
| --- | --- |
| O=C(O)C[C@@H]1CC[C@@H](Br)CC1 | 0.001 |
| O=C(O)C[C@@H]1CC[C@H](Br)CC1 | 0.000 |

### C6H9NSi (±0.008 eV)

| isomer | relative enthalpy (eV) |
| --- | --- |
| C=C([SiH3])/C=C/CC#N | 0.000 |
| C=C([SiH3])/C=C\CC#N | 0.162 |

### C5H8N4O2 (±0.009 eV)

| isomer | relative enthalpy (eV) |
| --- | --- |
| CN(C)c1onnc1/C=N\O | 0.057 |
| CN(C)c1onnc1/C=N/O | 0.000 |

### C15H29NSi2 (±0.03 eV)

| isomer | relative enthalpy (eV) |
| --- | --- |
| CCC[Si](C)(C)c1ccc(CC[Si](C)(C)C)cn1 | 0.373 |
| CCc1cc(CC[Si](C)(C)C)nc([Si](C)(C)C)c1 | 0.000 |

### C8H13FS (±0.02 eV)

| isomer | relative enthalpy (eV) |
| --- | --- |
| C=C[C@]1(F)CCC[C@H](S)C1 | 0.000 |
| C=C[C@H](F)C[C@@H](C=C)SC | 1.112 |
| C=C[C@H](CC)S/C=C\CF | 1.166 |

### C6H15O4PS (±0.01 eV)

| isomer | relative enthalpy (eV) |
| --- | --- |
| CP(C)C[C@H](O)[C@@H](O)S(C)(=O)=O | 0.006 |
| CP(C)C[C@H](O)[C@H](O)S(C)(=O)=O | 0.000 |

### C10H13ClFN5O4S (±0.04 eV)

| isomer | relative enthalpy (eV) |
| --- | --- |
| C#C[C@H](C)C(=O)N[C@H](COCO)O[C@](S)(Cl)n1nnnc1F | 1.025 |
| CN[C@](Cl)(OC)S[C@]1(C)Oc2nc(N)ncc2[C@@]1(F)[N+](=O)[O-] | 0.000 |